Heats of reaction (computed, isolated molecules, 298.15 K, ±1.5 to 3 kJ/mol)

| reaction | type | ΔH (kJ/mol) | ΔG (kJ/mol) |
| --- | --- | --- | --- |
| CCCN=Cc1ccncc1 + O[N+](=O)[O-] (nitric acid) -> CCCN=Cc1ccncc1[N+](=O)[O-] + O (water) | nitration of the aromatic ring with nitric acid | -102.8 | -95.7 |
| CCN=CCc1ccccc1 + C (methane) -> CC=NCC + Cc1ccccc1 (toluene) | exchange of groups with methane | 10.0 | -2.4 |
| CN(C)CN=CCCO + ClCl (chlorine) -> CN(CCl)CN=CCCO + Cl (hydrogen chloride) | chlorination of a saturated carbon | -123.5 | -124.8 |
| CN(C)CN=CCF + ClCl (chlorine) -> CN(C)CN=CC(F)Cl + Cl (hydrogen chloride) | chlorination of a saturated carbon | -127.0 | -123.7 |
| CN=CB(O)O + ClCl (chlorine) -> OB(O)C=NCCl + Cl (hydrogen chloride) | chlorination of a saturated carbon | -125.8 | -123.7 |
| CN=CBr + [H][H] (hydrogen) -> CNCBr | hydrogenation of the C=N bond | -100.9 | -62.2 |
| CN=CC#N + C (methane) -> C#N (hydrogen cyanide) + CC=NC | exchange of groups with methane | 11.9 | 9.9 |
| CN=CC(=O)O + ClCl (chlorine) -> O=C(O)C=NCCl + Cl (hydrogen chloride) | chlorination of a saturated carbon | -106.7 | -105.5 |
| CN=CC(=O)OC + C (methane) -> CC=NC + COC=O (methyl formate) | exchange of groups with methane | 14.8 | 7.4 |
| CN=CC(C)C + C (methane) -> C=NC + CC(C)C (isobutane) | exchange of groups with methane | 32.2 | 28.3 |
| CN=CC(F)F + ClCl (chlorine) -> FC(F)C=NCCl + Cl (hydrogen chloride) | chlorination of a saturated carbon | -109.2 | -107.4 |
| CN=CC1CO1 + [H][H] (hydrogen) -> CNCC1CO1 | hydrogenation of the C=N bond | -85.4 | -47.8 |